A distorted molecule: calculated positions (Å), displacements from the relaxed shape (Å), forces (kJ/mol/Å, ±0.9) and work on the way back, half of force times distance (kJ/mol); atoms in the order of the SMILES, hydrogens last

C#CC[C@@H]1CC[C@H](C2CC2)CC1

atom	x (Å)	y (Å)	z (Å)	dx (Å)	dy (Å)	dz (Å)	Fx (kJ/mol/Å)	Fy (kJ/mol/Å)	Fz (kJ/mol/Å)	work (kJ/mol)
C1	0.951	0.058	4.635	0.034	-0.079	-0.009	-119.7	211.5	584.8	13.0
C2	1.167	-0.253	3.536	0.039	0.010	0.010	59.4	-154.4	-369.4	1.5
C3	1.382	-0.737	2.212	-0.005	-0.025	0.052	49.0	164.3	-226.2	8.1
C4	1.544	0.540	1.136	-0.002	0.086	-0.036	-57.7	-414.1	-15.1	17.5
C5	0.324	1.387	1.011	0.039	0.073	-0.070	-283.1	-435.2	499.6	38.9
C6	-0.828	0.618	0.372	0.034	0.020	-0.002	-256.2	90.2	-140.3	3.3
C7	-0.516	0.101	-1.045	-0.063	-0.016	-0.029	398.2	183.2	165.7	16.4
C8	-1.594	-0.530	-1.728	-0.008	0.055	-0.010	-235.5	-114.1	-131.3	1.5
C9	-1.604	-0.547	-3.247	0.018	0.062	-0.029	-285.3	-260.6	221.9	13.9
C10	-2.649	0.295	-2.486	-0.034	0.071	-0.036	106.1	-582.0	29.3	23.0
C11	0.820	-0.783	-0.975	0.035	-0.011	-0.051	-162.0	183.8	121.2	6.9
C12	1.985	-0.072	-0.254	0.050	-0.013	-0.037	-369.5	26.7	167.2	12.5
H13	0.730	0.437	5.645	-0.005	-0.041	0.012	32.1	-54.5	-125.2	-0.3
H14	0.600	-1.394	1.876	0.022	-0.020	0.027	-51.2	-16.4	1.5	0.4
H15	2.301	-1.315	2.130	0.001	-0.003	-0.023	15.3	11.0	12.1	0.1
H16	2.327	1.048	1.579	-0.032	-0.030	0.028	164.9	131.5	53.4	3.9
H17	-0.043	1.632	2.116	-0.024	0.001	0.037	83.2	-1.7	-212.1	4.9
H18	0.483	2.200	0.504	-0.046	-0.022	-0.016	101.5	456.0	-255.1	5.3
H19	-1.832	1.236	0.210	-0.107	-0.025	-0.084	206.8	-59.7	58.9	12.8
H20	-1.202	-0.195	0.970	-0.012	0.069	0.006	21.1	-52.6	52.4	1.8
H21	-0.167	1.022	-1.563	0.022	0.023	0.051	-46.3	-32.1	-27.6	1.6
H22	-2.004	-1.448	-1.247	-0.057	0.028	-0.030	38.2	70.6	-39.6	-0.5
H23	-1.947	-1.546	-3.603	0.036	-0.048	0.110	52.3	119.1	-34.8	3.8
H24	-0.856	-0.014	-3.684	-0.025	0.074	0.054	179.1	96.3	-142.3	2.5
H25	-3.641	-0.078	-2.491	0.002	0.028	-0.061	-65.7	23.3	2.0	-0.2
H26	-2.393	1.221	-2.600	0.089	-0.075	-0.137	52.7	530.1	-24.7	15.8
H27	0.491	-1.600	-0.378	-0.031	0.090	0.012	11.7	-123.1	16.4	5.6
H28	1.058	-1.051	-1.968	-0.036	0.026	-0.042	44.9	-62.1	-93.9	-0.4
H29	2.231	0.764	-0.787	-0.011	-0.031	0.039	112.7	191.6	-177.8	7.1
H30	2.756	-0.741	-0.154	-0.046	-0.021	-0.014	203.1	-126.5	28.9	3.5

Sum of the work: 224.3 kJ/mol. Energy above the relaxed shape: 223.4 kJ/mol